Computed heats of reaction (isolated molecules, 298.15 K, ±0.03 eV):

| reaction | heat of reaction (eV) | Gibbs energy of reaction (eV) |
| --- | --- | --- |
| CCc1ccc(-c2ccc([N+](=O)[O-])cc2)s1 + chlorine, ClCl -> CC(Cl)c1ccc(-c2ccc([N+](=O)[O-])cc2)s1 + hydrogen chloride, Cl | -1.266 | -1.224 |
| CCc1ccc(-c2ccc([N+](=O)[O-])cc2)s1 + nitric acid, O[N+](=O)[O-] -> CCc1ccc(-c2ccc([N+](=O)[O-])c([N+](=O)[O-])c2)s1 + water, O | -0.833 | -0.759 |
| CCc1ccc(-c2ccc([N+](=O)[O-])cc2)s1 + nitric acid, O[N+](=O)[O-] -> CCc1cc([N+](=O)[O-])c(-c2ccc([N+](=O)[O-])cc2)s1 + water, O | -1.098 | -1.025 |
| CCc1ccc(-c2ccc([N+](=O)[O-])cc2)s1 + methane, C -> ethane, CC + Cc1ccc(-c2ccc([N+](=O)[O-])cc2)s1 | 0.117 | 0.066 |
| CCc1ccc(C(C)=O)s1 + methane, C -> ethane, CC + CCc1ccc(C=O)s1 | 0.405 | 0.383 |
| CCc1ccc(C(C)=O)s1 + hydrogen cyanide, C#N -> CCc1ccc(C(C)(O)C#N)s1 | -0.205 | 0.295 |
| CCc1ccc(C(C)=O)s1 + hydrogen, [H][H] -> CCc1ccc(C(C)O)s1 | -0.456 | -0.071 |
| CCc1ccc(C(C)=O)s1 + chlorine, ClCl -> CCc1sc(C(C)=O)cc1Cl + hydrogen chloride, Cl | -1.240 | -1.220 |
| CCc1ccc(C)s1 + chlorine, ClCl -> CCc1sc(C)cc1Cl + hydrogen chloride, Cl | -1.264 | -1.245 |
| CCc1ccc(C)s1 + chlorine, ClCl -> CCc1cc(Cl)c(C)s1 + hydrogen chloride, Cl | -1.251 | -1.243 |
| CCc1ccc(C)s1 + chlorine, ClCl -> CCc1ccc(CCl)s1 + hydrogen chloride, Cl | -1.163 | -1.135 |
| CCc1ccc(C)s1 + nitric acid, O[N+](=O)[O-] -> CCc1cc([N+](=O)[O-])c(C)s1 + water, O | -1.315 | -1.237 |
| CCc1ccc(C2CCC2)s1 + chlorine, ClCl -> CCc1sc(C2CCC2)cc1Cl + hydrogen chloride, Cl | -1.266 | -1.241 |
| CCc1ccc(C2CCC2)s1 + nitric acid, O[N+](=O)[O-] -> CCc1cc([N+](=O)[O-])c(C2CCC2)s1 + water, O | -1.315 | -1.238 |
| CCc1ccc(C2CCC2)s1 + nitric acid, O[N+](=O)[O-] -> CCc1sc(C2CCC2)cc1[N+](=O)[O-] + water, O | -1.319 | -1.236 |
| CCc1ccc(C2CCC2)s1 + chlorine, ClCl -> CCc1ccc(C2CC(Cl)C2)s1 + hydrogen chloride, Cl | -1.386 | -1.356 |
| CCc1ccc(CN)s1 + chlorine, ClCl -> CCc1ccc(C(N)Cl)s1 + hydrogen chloride, Cl | -1.483 | -1.432 |
| CCc1ccc(CN)s1 + methane, C -> CCc1ccc(C)s1 + methylamine, CN | 0.183 | 0.095 |
| CCc1ccc(CN)s1 + chlorine, ClCl -> NCc1ccc(CCCl)s1 + hydrogen chloride, Cl | -1.238 | -1.221 |
| CCc1ccc(CN)s1 + nitric acid, O[N+](=O)[O-] -> CCc1sc(CN)cc1[N+](=O)[O-] + water, O | -1.296 | -1.213 |
| CCc1ccc(Cc2ccccc2)s1 + chlorine, ClCl -> CCc1ccc(Cc2ccccc2Cl)s1 + hydrogen chloride, Cl | -1.299 | -1.265 |
| CCc1ccc(Cc2ccccc2)s1 + chlorine, ClCl -> ClCCc1ccc(Cc2ccccc2)s1 + hydrogen chloride, Cl | -1.243 | -1.218 |
| CCc1ccc(Cc2ccccc2)s1 + methane, C -> ethane, CC + Cc1ccc(Cc2ccccc2)s1 | 0.117 | 0.068 |
| CCc1ccc(Cc2ccccc2)s1 + chlorine, ClCl -> CCc1ccc(C(Cl)c2ccccc2)s1 + hydrogen chloride, Cl | -1.217 | -1.189 |